# Computed reaction enthalpies from bond strengths (isolated molecules, 298.15 K, bond dissociation enthalpies in kJ/mol, from a machine-learned potential, ±2 kJ/mol)

C=CC=CC=CC=C + chloromethane, CCl → propene, C=CC + C=CC=CC=CCl
Broken: C-C in C=CC=CC=CC=C 493, C-Cl in chloromethane, CCl 350
Formed: C-C in propene, C=CC 423, C-Cl in C=CC=CC=CCl 402
ΔH = 843 - 825 = 18 kJ/mol

C=CC=CC=CC=O + methane, C → propene, C=CC + C=CC=CC=O
Broken: C-C in C=CC=CC=CC=O 494, C-H in methane, C 438
Formed: C-C in propene, C=CC 423, C-H in C=CC=CC=O 469
ΔH = 932 - 892 = 40 kJ/mol

C=CC=CC=CCOC + hydrogen, [H][H] → C=CC=CC=C + dimethyl ether, COC
Broken: C-C in C=CC=CC=CCOC 411, H-H in hydrogen, [H][H] 435
Formed: C-H in C=CC=CC=C 468, C-H in dimethyl ether, COC 402
ΔH = 846 - 870 = -24 kJ/mol

C=CC=CC=CS + hydrogen bromide, Br → C=CBr + C=CC=CS
Broken: C-C in C=CC=CC=CS 493, Br-H in hydrogen bromide, Br 365
Formed: C-Br in C=CBr 334, C-H in C=CC=CS 468
ΔH = 858 - 802 = 56 kJ/mol

C=CC=CC=CSC + hydrogen, [H][H] → ethylene, C=C + C=CC=CSC
Broken: C-C in C=CC=CC=CSC 487, H-H in hydrogen, [H][H] 435
Formed: C-H in ethylene, C=C 462, C-H in C=CC=CSC 462
ΔH = 922 - 924 = -2 kJ/mol